Geometry (calculated, isolated molecules, Å, at the energy minimum):

**O=C(CC1CCCCC1)[C@@H]1CO[C@H]2CO[C@@H]21, C13H20O3**

Rotational constants (GHz): 1.112, 0.284, 0.260

36
C13H20O3
H -0.77 2.43 3.15
H 3.66 -2.95 0.12
C -1.99 3.04 1.48
O 2.45 -1.22 0.20
H -2.03 0.95 -0.35
C -0.81 0.35 1.30
C -0.12 -0.54 -1.59
H 0.65 -2.71 -0.37
C -0.01 0.86 -1.03
O -1.14 -1.19 -1.52
H -1.91 4.10 1.72
H 0.02 2.93 0.72
H 0.20 0.53 1.66
H 1.50 -2.56 -3.85
C 2.64 -2.68 0.36
C 1.64 -2.82 -0.81
C -1.04 1.19 0.04
H 3.13 -1.62 -1.71
H -2.82 0.46 2.05
H 2.33 -3.01 1.34
H -1.62 0.11 3.29
H -1.18 3.27 -0.51
H -0.11 1.54 -1.88
H 1.01 1.00 -0.64
C 2.17 -1.50 -1.21
H -0.88 -0.71 1.06
O 1.55 -3.53 -2.02
H -3.00 2.87 1.11
H -0.09 -2.71 -3.03
C 1.14 -1.08 -2.24
H 1.51 -0.34 -2.95
C -1.76 2.20 2.73
C -0.99 2.68 0.38
H -2.49 2.44 3.50
C -1.81 0.71 2.40
C 0.97 -2.50 -2.90

**O=C(CC1CCCCC1)[C@@H]1CO[C@H]2CO[C@H]21, C13H20O3**

Rotational constants (GHz): 1.641, 0.218, 0.207

36
C13H20O3
H -1.91 -0.59 -5.76
C -0.07 -0.69 0.51
H -1.42 -2.55 -1.13
C -0.77 -1.19 -3.96
H -2.13 0.10 -1.23
H 0.46 2.00 0.50
H 0.20 -1.76 0.52
C 1.51 1.71 3.78
C 0.98 -0.53 2.78
H 0.53 1.78 4.26
C -1.15 0.07 -3.17
H -1.09 -0.63 0.89
C -2.06 -0.93 -4.74
C -1.64 -1.90 -1.97
H -0.53 1.61 1.90
C 1.92 0.25 3.69
H 1.95 -0.20 4.68
H 2.21 2.27 4.41
H 2.94 0.18 3.29
C 0.48 1.56 1.49
C 1.43 2.34 2.39
H 1.30 -1.57 2.71
C -0.03 -0.26 -0.95
H -0.02 -0.54 3.23
C -1.31 -0.41 -1.74
H 1.88 0.05 0.93
H 0.17 -1.24 -4.51
O -2.41 0.17 -3.86
H -0.53 0.96 -3.27
H -2.79 -1.74 -4.71
C 0.89 0.09 1.39
O -0.81 -2.28 -3.06
H -2.70 -2.00 -2.23
O 0.98 0.16 -1.46
H 2.43 2.35 1.94
H 1.11 3.38 2.46

**O=C(CC1CCCCC1)N1CN[C@@H]2CCCC[C@H]21, C15H26N2O**

Rotational constants (GHz): 0.608, 0.274, 0.229

44
C15H26N2O
H -0.44 3.48 -0.09
C -2.08 -1.05 -1.14
H 2.01 2.99 -0.72
H -0.04 -0.97 -0.55
H 0.17 -3.32 0.17
H -1.29 -3.05 -3.86
O -2.81 0.42 1.89
H 0.53 1.10 -0.27
H -0.21 -4.39 -2.05
H -2.06 -1.87 1.56
H 1.76 0.43 2.43
H -3.00 -1.56 -0.83
H -0.36 -1.50 1.84
C -1.66 0.18 1.53
C -0.94 -1.51 -0.24
H 4.23 2.35 0.19
C -1.80 -1.36 -2.61
H 3.78 0.04 1.01
C -1.28 2.58 1.52
C 1.66 0.29 1.35
C 2.96 0.66 0.63
H -1.39 2.83 2.57
C 0.58 1.22 0.83
C 0.96 2.67 1.12
H -1.54 -3.57 -0.13
H 3.59 2.35 1.82
H -2.26 0.02 -1.01
H 0.54 -2.81 -2.23
H 1.18 2.73 2.20
C 3.34 2.14 0.77
C -1.52 -2.85 -2.82
H -0.93 -0.79 -2.94
C -0.66 -3.00 -0.46
N -0.26 3.43 0.91
H -2.42 -3.42 -2.57
C -0.38 -3.32 -1.92
H 2.45 4.11 0.56
N -0.77 1.19 1.39
C -1.23 -1.24 1.23
C 2.20 3.07 0.36
H -2.64 -1.04 -3.23
H 1.44 -0.76 1.17
H -2.24 2.68 1.03
H 2.85 0.42 -0.43

**O=C(CC1CCCCC1)c1csnn1, C10H14N2OS**

Rotational constants (GHz): 1.210, 0.311, 0.288

28
C10H14N2OS
C 0.32 0.52 -1.29
C -2.05 -1.22 -1.35
N 0.34 0.21 3.09
S 0.92 2.14 4.50
H 0.86 1.39 -0.93
H -1.01 -2.30 0.22
H -0.72 1.61 -2.84
C 1.29 -0.89 0.58
H 1.98 -1.34 -0.14
C 0.01 -0.43 -0.13
H 1.03 -1.63 1.34
H -2.58 -2.10 -1.72
H -2.72 -0.73 -0.63
C -0.77 -1.64 -0.63
H -2.67 0.05 -2.98
H -0.61 0.10 0.60
C 1.88 1.91 3.15
H -1.16 -0.79 -3.25
N -0.05 0.79 4.16
C 2.01 0.26 1.23
H -1.58 1.52 -1.31
C 1.42 0.80 2.49
C -0.96 0.94 -2.00
H 0.98 0.00 -2.00
C -1.75 -0.27 -2.50
H -0.14 -2.22 -1.31
O 3.01 0.77 0.78
H 2.71 2.53 2.87

**O=C(C[C@@H]1CCCC[C@@H]1/C=N/O)[C@H]1C[C@H]2CCCC[C@H]2C1, C18H29NO2**

Rotational constants (GHz): 0.571, 0.146, 0.132

50
C18H29NO2
H -2.85 1.35 0.67
C 1.50 -1.12 -3.08
H -3.43 -0.02 3.00
C 1.05 -0.59 -1.70
H 0.69 -1.44 -1.12
C -2.48 0.25 2.52
H -2.81 2.31 3.03
H 1.95 0.41 -0.00
H 1.44 0.74 -4.16
C 0.36 -1.80 -3.77
H 3.82 1.47 -1.26
H 3.80 1.36 -3.76
C -0.61 0.85 -0.47
C 3.35 0.57 -3.17
H -0.10 0.31 5.70
O -0.43 1.98 -0.06
H 2.49 -0.46 -4.87
H -1.50 -1.08 -0.21
H -0.04 -1.65 4.15
H -1.64 -1.34 4.79
H 2.27 1.95 -1.92
C 2.94 1.10 -1.80
H -3.46 -0.30 0.66
H 0.22 -1.43 1.40
H 0.44 0.78 4.10
C 2.25 0.01 -0.97
C -0.11 0.41 -1.83
H 4.12 -0.20 -3.03
H -0.13 -2.64 -3.27
O -1.13 -2.21 -5.33
C -0.43 -0.58 1.61
H -1.93 -1.82 2.48
C -1.44 -0.86 2.72
C -0.43 0.42 4.66
C -0.87 -0.94 4.13
H -2.40 1.10 5.17
C -2.64 0.33 0.99
H 2.25 -1.89 -2.87
H 0.19 1.30 -2.38
C 2.17 -0.03 -3.92
H 2.97 -0.79 -0.77
H -1.24 2.40 4.95
C -1.30 -0.19 0.39
N -0.05 -1.42 -4.91
H -1.18 1.97 2.51
H 0.20 0.27 1.88
H -0.94 -0.06 -2.37
C -2.01 1.58 3.11
C -1.56 1.43 4.56
H -1.34 -1.83 -6.19